Calculated vibrations of OC[C@H]1CCC[C@@H]2CNC[C@@H]12, C9H17NO (isolated molecules, harmonic):

Harmonic vibrations (cm^-1): 52, 79, 118, 162, 212, 244, 267, 318, 337, 371, 392, 446, 535, 564, 589, 673, 744, 808, 836, 870, 887, 901, 940, 977, 988, 1010, 1027, 1070, 1074, 1093, 1096, 1111, 1131, 1145, 1152, 1190, 1202, 1232, 1246, 1263, 1265, 1280, 1314, 1326, 1332, 1341, 1360, 1370, 1376, 1382, 1392, 1407, 1421, 1444, 1464, 1491, 1493, 1504, 1524, 1530, 1534, 2980, 2984, 3006, 3014, 3019, 3023, 3029, 3032, 3036, 3063, 3068, 3075, 3077, 3079, 3103, 3578, 3862
Zero-point energy: 161.4 kcal/mol
Entropy at 298.15 K (vibrations below 60 cm^-1 counted as 60): 421.0 J/(mol K)
Rotational constants (GHz): 1.668, 0.893, 0.662